# Proton affinities, computed (gas phase, 298.15 K, from a machine-learned potential, ±2 kJ/mol)

## COCNC(CN)C(=O)O

ion formed: atom; proton affinity (kJ/mol)
COCNC(C[NH3+])C(=O)O: N; 969
COC[NH2+]C(CN)C(=O)O: N; 955

## C=CC=CCOC(C=C)C(F)F

C=CC=CC[OH+]C(C=C)C(F)F: O; 822

## Oc1cc(Cc2ccccc2)c(Cl)o1

[OH2+]c1cc(Cc2ccccc2)c(Cl)o1: O; 702